Computed geometry (isolated molecules, Å, at the energy minimum)

23
C10H10O3
H -0.020 1.262 -1.039
H -0.242 -1.270 -5.729
C -0.193 -0.645 -4.846
C -0.085 -1.395 -1.292
C 0.172 1.900 3.531
H 0.245 1.257 5.688
H -0.111 -2.470 -1.354
O -0.181 -2.710 -3.608
H 0.084 2.588 0.884
C -0.166 -1.511 -3.626
C -0.027 -0.700 -0.150
H 0.700 -0.025 -4.873
C 0.007 0.745 -0.089
H -0.004 -1.272 0.763
H -1.055 0.018 -4.805
H 0.190 2.976 3.551
O 0.106 -0.192 2.761
C 0.158 -0.241 4.118
C 0.067 1.514 1.020
O -0.118 -0.738 -2.504
H 0.158 -1.224 4.551
C 0.115 1.126 2.406
C 0.200 1.007 4.643

Structure: CC(=O)O/C=C\C=C/c1ccco1

23
C10H10O3
C -2.588 0.541 -0.120
C 1.757 -1.049 1.598
C -4.244 1.397 -1.361
C -0.389 -0.232 0.695
C -3.071 1.487 -2.034
O 2.415 -0.664 0.449
C -3.932 0.780 -0.111
C 0.440 -0.843 1.707
H -4.607 0.541 0.691
H 4.117 0.662 -1.014
H 2.376 -1.505 2.353
O 4.385 -1.383 1.292
H 5.376 -0.596 -0.939
C 4.310 -0.403 -0.907
H 0.083 0.090 -0.223
H -0.025 -1.165 2.629
H -5.205 1.727 -1.710
C -1.715 -0.056 0.855
O -2.051 0.973 -1.297
H -2.196 -0.377 1.771
H -2.803 1.872 -3.000
C 3.760 -0.881 0.400
H 3.807 -0.915 -1.725

Structure: CC(=O)O/C=C\C=C\c1ccco1

20
C8H8N2O2
N 1.254 2.520 3.859
C -1.211 -1.468 -0.183
H -0.666 -0.571 2.622
O 0.672 1.628 0.603
H -1.934 -1.833 0.547
C -0.316 0.003 1.782
N 0.897 2.152 -2.026
H -0.763 -3.443 -0.945
C 0.261 1.000 -1.712
C 0.874 1.916 2.947
H 1.253 2.766 -1.319
C -0.510 -0.281 0.397
H 1.032 2.367 -2.997
C -0.230 -2.580 -0.551
O -0.175 0.216 -2.536
H 0.462 -2.228 -1.313
H -1.755 -1.160 -1.072
C 0.398 1.160 1.846
H 0.343 -2.900 0.319
C 0.114 0.735 -0.269

Structure: CCc1cc(C#N)oc1C(N)=O